Isomers (computed, gas phase, 298.15 K):

C11H13F3N2O3S3 (±1.3 kJ/mol):

isomer: enthalpy above the lowest of these (kJ/mol)
Cc1nc(S[C@]2(C(N)=O)CC[C@H](OC(F)(F)F)[C@@H](O)S2)cs1: 0
Cc1nc(S[C@]2(C(N)=O)CC[C@@H](OC(F)(F)F)[C@@H](O)S2)cs1: 5
Cc1nc(S[C@]2(C(N)=O)CC[C@H](OC(F)(F)F)[C@H](O)S2)cs1: 17
Cc1nc(S[C@]2(C(N)=O)CC[C@@H](OC(F)(F)F)[C@H](O)S2)cs1: 20

C8H10F2O2 (±0.9 kJ/mol):

O=C(/C=C\C(F)F)OCC1CC1: 5
O=C(/C=C/C(F)F)OCC1CC1: 0

C4H6N4OS (±1.9 kJ/mol):

CSCC(=O)n1ncnn1: 114
C[C@H](C(N)=O)c1nnns1: 26
NNc1cnsc1/C=N/O: 237
CSc1nn[nH]c1C(N)=O: 0
CN(O)c1cc(S)nnn1: 293

C5H9NO (±0.7 kJ/mol):

C=C[C@H]1C[N@]1CO: 0
C=C[C@H]1C[N@@]1CO: 12